Calculated conformers (gas phase, atoms numbered as in the SMILES, hydrogens last, from a machine-learned potential, ±0.4 kJ/mol)

**COC(=O)c1cccc(NCF)c1**

| conformer | shape | energy above the lowest (kJ/mol) |
| --- | --- | --- |
| 1 | C1-O2-C3-O4 0°; O2-C3-C5-C6 -1°; C8-C9-N10-C11 -4°; C9-N10-C11-F12 -69° | 0.00 |
| 2 | C1-O2-C3-O4 0°; O2-C3-C5-C6 -2°; C8-C9-N10-C11 175°; C9-N10-C11-F12 -69° | 0.99 |
| 3 | C1-O2-C3-O4 0°; O2-C3-C5-C6 179°; C8-C9-N10-C11 -2°; C9-N10-C11-F12 -69° | 1.07 |
| 4 | C1-O2-C3-O4 0°; O2-C3-C5-C6 178°; C8-C9-N10-C11 178°; C9-N10-C11-F12 -69° | 6.02 |

**C=CCCC(=O)C(=O)Cc1ccc(C)cc1**

| conformer | shape | energy above the lowest (kJ/mol) |
| --- | --- | --- |
| 1 | C1-C2-C3-C4 0°; C2-C3-C4-C5 72°; C3-C4-C5-O6 25°; C4-C5-C7-O8 -24°; C5-C7-C9-C10 -70° | 0.00 |
| 2 | C1-C2-C3-C4 -117°; C2-C3-C4-C5 -177°; C3-C4-C5-O6 -108°; C4-C5-C7-O8 30°; C5-C7-C9-C10 72° | 2.20 |
| 3 | C1-C2-C3-C4 -118°; C2-C3-C4-C5 -179°; C3-C4-C5-O6 0°; C4-C5-C7-O8 -19°; C5-C7-C9-C10 -76° | 2.34 |
| 4 | C1-C2-C3-C4 -117°; C2-C3-C4-C5 -180°; C3-C4-C5-O6 2°; C4-C5-C7-O8 -21°; C5-C7-C9-C10 -74° | 2.50 |
| 5 | C1-C2-C3-C4 -109°; C2-C3-C4-C5 72°; C3-C4-C5-O6 25°; C4-C5-C7-O8 -21°; C5-C7-C9-C10 -72° | 2.67 |

**NCc1nc([N+](=O)[O-])nn1C(F)(F)F**

| conformer | shape | energy above the lowest (kJ/mol) |
| --- | --- | --- |
| 1 | H15-N1-C2-C3 -58°; N1-C2-C3-N4 2°; N4-C5-N6-O7 -5°; N9-N10-C11-F12 -69° | 0.00 |
| 2 | H15-N1-C2-C3 -166°; N1-C2-C3-N4 -115°; N4-C5-N6-O7 180°; N9-N10-C11-F12 -38° | 1.31 |
| 3 | H15-N1-C2-C3 58°; N1-C2-C3-N4 -88°; N4-C5-N6-O7 0°; N9-N10-C11-F12 22° | 2.68 |

18
NCc1nc([N+](=O)[O-])nn1C(F)(F)F conformer 1, 0.00 kJ/mol
N -0.494 1.855 -2.151
C 0.449 1.471 -1.128
C 0.013 0.280 -0.311
N -1.098 -0.393 -0.514
C -1.054 -1.338 0.448
N -2.110 -2.331 0.607
O -3.082 -2.206 -0.117
O -1.931 -3.194 1.447
N -0.020 -1.333 1.247
N 0.676 -0.286 0.745
C 1.883 0.094 1.419
F 1.617 0.619 2.601
F 2.664 -0.950 1.587
F 2.511 0.999 0.683
H -0.661 1.081 -2.780
H -1.391 2.071 -1.737
H 0.618 2.313 -0.458
H 1.410 1.247 -1.588

18
NCc1nc([N+](=O)[O-])nn1C(F)(F)F conformer 2, 1.31 kJ/mol
N -0.453 2.302 0.877
C -1.233 1.421 0.014
C -0.405 0.237 -0.358
N -0.009 -0.051 -1.579
C 0.752 -1.148 -1.388
N 1.418 -1.833 -2.489
O 2.081 -2.815 -2.205
O 1.252 -1.362 -3.600
N 0.877 -1.585 -0.161
N 0.111 -0.691 0.504
C 0.048 -0.783 1.939
F 0.043 -2.048 2.298
F 1.081 -0.186 2.501
F -1.066 -0.208 2.361
H -1.053 2.983 1.319
H 0.231 2.811 0.333
H -1.562 1.864 -0.927
H -2.115 1.093 0.560

18
NCc1nc([N+](=O)[O-])nn1C(F)(F)F conformer 3, 2.68 kJ/mol
N -2.584 -0.390 -0.778
C -1.708 -0.808 0.304
C -0.259 -0.495 0.085
N 0.599 -1.271 -0.542
C 1.730 -0.537 -0.518
N 2.977 -1.011 -1.108
O 2.944 -2.110 -1.632
O 3.940 -0.270 -1.026
N 1.677 0.634 0.066
N 0.377 0.662 0.439
C -0.121 1.759 1.220
F 0.649 2.806 1.076
F -0.183 1.433 2.503
F -1.353 2.054 0.816
H -2.298 -0.816 -1.649
H -2.559 0.612 -0.902
H -2.053 -0.361 1.234
H -1.775 -1.888 0.413

**C[S@](=O)[C@H](CN)N=O**

| conformer | shape | energy above the lowest (kJ/mol) |
| --- | --- | --- |
| 1 | C1-S2-C4-C5 150°; S2-C4-C5-N6 55°; C4-C5-N6-H15 -88°; S2-C4-N7-O8 -111° | 0.00 |
| 2 | C1-S2-C4-C5 177°; S2-C4-C5-N6 179°; C4-C5-N6-H15 -55°; S2-C4-N7-O8 99° | 0.68 |
| 3 | C1-S2-C4-C5 76°; S2-C4-C5-N6 77°; C4-C5-N6-H15 62°; S2-C4-N7-O8 -92°; hydrogen bond N6-H···O3 2.23 Å | 1.31 |
| 4 | C1-S2-C4-C5 63°; S2-C4-C5-N6 161°; C4-C5-N6-H15 58°; S2-C4-N7-O8 -113° | 1.36 |
| 5 | C1-S2-C4-C5 63°; S2-C4-C5-N6 161°; C4-C5-N6-H15 -76°; S2-C4-N7-O8 -93° | 2.71 |

16
C[S@](=O)[C@H](CN)N=O conformer 1, 0.00 kJ/mol
C 0.195 2.375 0.427
S 0.400 0.689 1.019
O 1.819 0.318 0.817
C -0.593 -0.181 -0.278
C 0.009 -1.571 -0.444
N 0.043 -2.257 0.842
N -0.493 0.535 -1.557
O -1.533 1.060 -1.893
H 0.656 3.008 1.180
H 0.698 2.492 -0.529
H -0.867 2.601 0.344
H -1.624 -0.195 0.081
H -0.631 -2.126 -1.129
H 0.988 -1.457 -0.912
H 0.903 -2.033 1.325
H 0.029 -3.257 0.705

16
C[S@](=O)[C@H](CN)N=O conformer 2, 0.68 kJ/mol
C 0.038 2.568 -0.297
S -0.109 1.030 -1.219
O -1.540 0.836 -1.523
C 0.314 -0.148 0.139
C 0.165 -1.560 -0.413
N 0.493 -2.626 0.516
N -0.565 0.200 1.277
O -1.538 -0.513 1.362
H -0.711 2.600 0.488
H 1.043 2.648 0.114
H -0.133 3.359 -1.022
H 1.334 0.101 0.438
H -0.860 -1.692 -0.752
H 0.808 -1.644 -1.291
H 1.423 -2.516 0.896
H -0.160 -2.642 1.287

16
C[S@](=O)[C@H](CN)N=O conformer 3, 1.31 kJ/mol
C 0.140 -1.900 -1.047
S -0.090 -0.182 -1.515
O 1.270 0.389 -1.653
C -0.747 0.459 0.096
C 0.362 0.624 1.140
N 1.196 1.795 0.971
N -1.765 -0.501 0.556
O -2.885 -0.225 0.185
H -0.823 -2.373 -0.868
H 0.781 -1.968 -0.172
H 0.633 -2.351 -1.905
H -1.226 1.407 -0.158
H 1.000 -0.260 1.141
H -0.117 0.661 2.119
H 0.653 2.643 1.058
H 1.618 1.782 0.052

16
C[S@](=O)[C@H](CN)N=O conformer 4, 1.36 kJ/mol
C 0.898 1.278 -1.623
S -0.624 0.328 -1.667
O -1.722 1.252 -1.307
C -0.345 -0.690 -0.149
C -0.252 0.164 1.114
N -0.463 -0.566 2.351
N 0.900 -1.453 -0.321
O 0.730 -2.648 -0.413
H 1.749 0.600 -1.656
H 0.878 1.911 -2.506
H 0.915 1.893 -0.727
H -1.201 -1.369 -0.122
H 0.732 0.629 1.153
H -0.995 0.957 1.032
H 0.194 -1.327 2.452
H -1.394 -0.958 2.387

**C#CC(=O)CCC(=O)C#N**

| conformer | shape | energy above the lowest (kJ/mol) |
| --- | --- | --- |
| 1 | C2-C3-C5-C6 176°; C3-C5-C6-C7 -69°; C5-C6-C7-O8 -12° | 0.00 |
| 2 | C2-C3-C5-C6 180°; C3-C5-C6-C7 180°; C5-C6-C7-O8 0° | 3.37 |
| 3 | C2-C3-C5-C6 172°; C3-C5-C6-C7 58°; C5-C6-C7-O8 -151° | 4.95 |

15
C#CC(=O)CCC(=O)C#N conformer 1, 0.00 kJ/mol
C -1.066 -1.929 -3.024
C -0.993 -1.332 -1.979
C -0.857 -0.624 -0.717
O -1.780 -0.013 -0.226
C 0.500 -0.716 -0.058
C 0.557 0.124 1.200
C 0.509 1.594 0.887
O 0.645 2.072 -0.209
C 0.313 2.473 2.061
N 0.170 3.131 3.002
H -1.154 -2.444 -3.950
H 0.693 -1.767 0.166
H 1.252 -0.404 -0.782
H 1.480 -0.057 1.755
H -0.268 -0.106 1.874

15
C#CC(=O)CCC(=O)C#N conformer 2, 3.37 kJ/mol
C -0.758 3.152 -2.189
C -0.315 2.456 -1.309
C 0.201 1.587 -0.262
O 0.918 2.011 0.617
C -0.221 0.142 -0.356
C 0.370 -0.686 0.765
C -0.046 -2.124 0.684
O -0.767 -2.596 -0.159
C 0.503 -2.991 1.750
N 0.945 -3.648 2.594
H -1.137 3.783 -2.954
H 0.079 -0.241 -1.334
H -1.311 0.100 -0.353
H 0.078 -0.301 1.745
H 1.461 -0.645 0.761

15
C#CC(=O)CCC(=O)C#N conformer 3, 4.95 kJ/mol
C 1.161 1.423 3.028
C 0.961 1.104 1.883
C 0.674 0.705 0.517
O 1.524 0.718 -0.348
C -0.739 0.252 0.239
C -0.977 0.043 -1.248
C -0.054 -0.954 -1.904
O 0.285 -0.914 -3.056
C 0.368 -2.089 -1.047
N 0.644 -2.962 -0.339
H 1.364 1.707 4.032
H -0.908 -0.664 0.811
H -1.432 0.991 0.640
H -1.993 -0.332 -1.400
H -0.877 0.970 -1.807

**CP(C)[C@]1(S(N)(=O)=O)C[C@H](NO)[C@@]1(S(C)(=O)=O)S(=O)(=O)C/C=N\O**

| conformer | shape | energy above the lowest (kJ/mol) |
| --- | --- | --- |
| 1 | C1-P2-C4-S5 39°; P2-C4-S5-N6 47°; C4-S5-N6-H31 83°; C9-C10-N11-O12 -179°; C10-N11-O12-H37 -123°; hydrogen bond N6-H···O19 2.00 Å; hydrogen bond N11-H···O17 2.16 Å | 0.00 |
| 2 | C1-P2-C4-S5 77°; P2-C4-S5-N6 -169°; C4-S5-N6-H31 132°; C9-C10-N11-O12 64°; C10-N11-O12-H37 -122°; hydrogen bond N6-H···O20 2.04 Å | 7.33 |